Relaxed molecules, calculated positions (Å). Atoms in the order of the SMILES, hydrogens last

**C=C[C@@H](OC/C=C\CCO)C(=O)OC**

atom	x (Å)	y (Å)	z (Å)
C1	-1.652	1.509	-3.056
C2	-0.960	1.689	-1.936
C3	-0.624	0.583	-0.975
O4	-1.187	-0.619	-1.409
C5	-1.056	-1.680	-0.459
C6	-1.870	-1.454	0.778
C7	-1.394	-1.113	1.981
C8	0.031	-0.823	2.337
C9	0.197	0.623	2.809
O10	1.556	0.987	2.927
C11	0.898	0.536	-0.839
O12	1.509	1.222	-0.051
O13	1.472	-0.297	-1.700
C14	2.905	-0.327	-1.639
H15	-2.015	0.532	-3.334
H16	-1.867	2.343	-3.707
H17	-0.591	2.666	-1.652
H18	-0.992	0.855	0.021
H19	-0.001	-1.838	-0.225
H20	-1.411	-2.562	-0.986
H21	-2.941	-1.570	0.659
H22	-2.114	-0.986	2.785
H23	0.693	-0.982	1.488
H24	0.370	-1.487	3.133
H25	-0.320	1.298	2.121
H26	-0.253	0.749	3.793
H27	1.865	1.175	2.035
H28	3.232	-0.674	-0.663
H29	3.211	-1.017	-2.416
H30	3.307	0.666	-1.821

Angles: C1–C2–C3 124°, C2–C3–O4 110°, C2–C3–C11 108°, O4–C3–C11 114°, C3–O4–C5 113°, O4–C5–C6 113°, C5–C6–C7 126°, C6–C7–C8 127°, C7–C8–C9 111°, C8–C9–O10 112°, C3–C11–O12 123°, C3–C11–O13 113°, O12–C11–O13 124°, C11–O13–C14 115°

C3 [C@@H]: H18, O4, C11 clockwise seen from C2
C6=C7 Z: C5 and C8 on the same side

**C=CO[C@@H](/C=C\Cl)C1CC1**

atom	x (Å)	y (Å)	z (Å)
C1	-2.669	-0.694	0.596
C2	-1.601	-1.489	0.531
O3	-0.325	-1.160	0.205
C4	-0.079	0.201	-0.135
C5	-0.031	1.036	1.108
C6	-0.579	2.234	1.277
Cl7	-1.515	3.032	0.059
C8	1.245	0.262	-0.859
C9	2.376	-0.642	-0.466
C10	1.665	-0.843	-1.779
H11	-2.643	0.367	0.403
H12	-3.613	-1.141	0.861
H13	-1.663	-2.547	0.747
H14	-0.870	0.553	-0.800
H15	0.537	0.626	1.934
H16	-0.490	2.808	2.185
H17	1.507	1.269	-1.155
H18	2.181	-1.369	0.306
H19	3.374	-0.234	-0.481
H20	2.180	-0.572	-2.687
H21	1.012	-1.699	-1.849

Angles: C1–C2–O3 128°, C2–O3–C4 117°, O3–C4–C5 110°, O3–C4–C8 108°, C5–C4–C8 110°, C4–C5–C6 127°, C5–C6–Cl7 123°, C4–C8–C9 121°, C4–C8–C10 121°, C9–C8–C10 60°, C8–C9–C10 60°, C8–C10–C9 60°

C4 [C@@H]: H14, C5, C8 clockwise seen from O3
C5=C6 Z: C4 and Cl7 on the same side

**CP(C)/C=C/[C@@H](C=O)[C@@H]1CO1**

atom	x (Å)	y (Å)	z (Å)
C1	-2.931	0.550	1.491
P2	-2.265	1.152	-0.114
C3	-3.128	-0.030	-1.228
C4	-0.641	0.340	-0.065
C5	0.482	1.016	-0.323
C6	1.870	0.428	-0.323
C7	2.791	1.329	0.473
O8	3.527	0.943	1.346
C9	1.937	-0.986	0.172
C10	2.867	-1.948	-0.403
O11	1.475	-1.985	-0.739
H12	-3.992	0.791	1.551
H13	-2.421	1.055	2.310
H14	-2.807	-0.528	1.605
H15	-2.989	-1.063	-0.908
H16	-4.193	0.199	-1.235
H17	-2.749	0.083	-2.241
H18	-0.594	-0.724	0.154
H19	0.414	2.073	-0.563
H20	2.241	0.457	-1.357
H21	2.748	2.399	0.202
H22	1.621	-1.137	1.198
H23	3.521	-1.638	-1.207
H24	3.213	-2.778	0.199

Angles: C1–P2–C3 99°, C1–P2–C4 99°, C3–P2–C4 99°, P2–C4–C5 121°, C4–C5–C6 125°, C5–C6–C7 109°, C5–C6–C9 114°, C7–C6–C9 111°, C6–C7–O8 124°, C6–C9–C10 121°, C6–C9–O11 116°, C10–C9–O11 60°, C9–C10–O11 59°, C9–O11–C10 61°

C6 [C@@H]: H20, C7, C9 clockwise seen from C5
C4=C5 E: P2 and C6 on opposite sides

**COC(=O)/C(O)=C/C(=O)CN**

atom	x (Å)	y (Å)	z (Å)
C1	0.218	2.889	3.176
O2	-0.293	2.306	1.969
C3	0.328	1.192	1.600
O4	1.244	0.681	2.193
C5	-0.246	0.620	0.335
O6	-1.258	1.288	-0.195
C7	0.282	-0.514	-0.184
C8	-0.262	-1.080	-1.405
O9	-1.210	-0.555	-1.997
C10	0.376	-2.347	-1.939
N11	-0.198	-2.889	-3.148
H12	0.130	2.184	3.998
H13	1.261	3.162	3.046
H14	-0.393	3.766	3.352
H15	-1.510	0.782	-1.006
H16	1.108	-0.982	0.328
H17	0.337	-3.094	-1.144
H18	1.437	-2.137	-2.095
H19	-0.172	-2.190	-3.879
H20	-1.179	-3.085	-3.001

Angles: C1–O2–C3 114°, O2–C3–O4 125°, O2–C3–C5 112°, O4–C3–C5 123°, C3–C5–O6 116°, C3–C5–C7 120°, O6–C5–C7 125°, C5–C7–C8 120°, C7–C8–O9 122°, C7–C8–C10 118°, O9–C8–C10 121°, C8–C10–N11 116°

C5=C7 Z: O6 and C8 on the same side

**COC/C=C\C=N\B(O)O**

atom	x (Å)	y (Å)	z (Å)
C1	2.901	-1.744	-1.855
O2	1.613	-2.107	-1.414
C3	0.797	-0.973	-1.221
C4	-0.549	-1.454	-0.785
C5	-1.398	-0.828	0.042
C6	-1.141	0.454	0.684
N7	-2.009	1.008	1.439
B8	-1.728	2.307	2.029
O9	-1.120	3.282	1.297
O10	-2.100	2.575	3.314
H11	3.412	-1.124	-1.113
H12	3.462	-2.661	-2.004
H13	2.852	-1.192	-2.798
H14	1.252	-0.302	-0.486
H15	0.708	-0.417	-2.164
H16	-0.840	-2.401	-1.222
H17	-2.360	-1.271	0.264
H18	-0.172	0.925	0.489
H19	-1.034	4.096	1.796
H20	-2.548	1.824	3.707

Angles: C1–O2–C3 111°, O2–C3–C4 108°, C3–C4–C5 127°, C4–C5–C6 125°, C5–C6–N7 122°, C6–N7–B8 120°, N7–B8–O9 121°, N7–B8–O10 120°, O9–B8–O10 119°

C4=C5 Z: C3 and C6 on the same side
C6=N7 E: C5 and B8 on opposite sides

**OCC[C@@H](Cl)CC[SiH3]**

atom	x (Å)	y (Å)	z (Å)
O1	-2.236	0.793	2.424
C2	-2.621	-0.289	1.584
C3	-1.814	-0.181	0.310
C4	-0.315	-0.281	0.528
Cl5	0.090	-1.934	1.125
C6	0.476	0.016	-0.735
C7	1.990	0.029	-0.537
Si8	2.922	0.491	-2.090
H9	-2.650	0.677	3.280
H10	-3.686	-0.231	1.346
H11	-2.425	-1.246	2.070
H12	-2.017	0.791	-0.146
H13	-2.132	-0.953	-0.392
H14	-0.012	0.388	1.331
H15	0.141	0.996	-1.087
H16	0.197	-0.709	-1.504
H17	2.253	0.736	0.255
H18	2.328	-0.953	-0.199
H19	2.506	1.833	-2.550
H20	4.378	0.505	-1.845
H21	2.627	-0.477	-3.168

Angles: O1–C2–C3 107°, C2–C3–C4 114°, C3–C4–Cl5 109°, C3–C4–C6 112°, Cl5–C4–C6 110°, C4–C6–C7 114°, C6–C7–Si8 113°

C4 [C@@H]: H14, Cl5, C6 clockwise seen from C3

**C=C[C@@H](OC/C=C\C(C)(C)C)[N+](=O)[O-]**

atom	x (Å)	y (Å)	z (Å)
C1	2.422	-0.037	3.780
C2	2.060	0.995	3.027
C3	1.333	0.829	1.737
O4	0.345	1.770	1.643
C5	-0.577	1.561	0.562
C6	-1.363	0.304	0.763
C7	-1.609	-0.673	-0.116
C8	-1.186	-0.806	-1.569
C9	0.338	-0.862	-1.714
C10	-1.747	0.350	-2.403
C11	-1.767	-2.115	-2.105
N12	2.365	1.011	0.591
O13	2.401	2.078	0.007
O14	3.077	0.046	0.371
H15	2.203	-1.053	3.483
H16	2.954	0.109	4.708
H17	2.273	2.019	3.308
H18	0.988	-0.194	1.578
H19	-0.040	1.587	-0.383
H20	-1.231	2.430	0.602
H21	-1.787	0.207	1.757
H22	-2.226	-1.488	0.252
H23	0.601	-1.084	-2.749
H24	0.815	0.081	-1.456
H25	0.765	-1.641	-1.082
H26	-1.488	0.210	-3.454
H27	-1.348	1.311	-2.086
H28	-2.833	0.391	-2.323
H29	-1.381	-2.970	-1.547
H30	-1.502	-2.248	-3.155
H31	-2.856	-2.119	-2.026

Angles: C1–C2–C3 123°, C2–C3–O4 110°, C2–C3–N12 108°, O4–C3–N12 110°, C3–O4–C5 115°, O4–C5–C6 111°, C5–C6–C7 128°, C6–C7–C8 130°, C7–C8–C9 112°, C7–C8–C10 111°, C7–C8–C11 108°, C9–C8–C10 110°, C9–C8–C11 108°, C10–C8–C11 108°, C3–N12–O13 118°, C3–N12–O14 115°, O13–N12–O14 126°

C3 [C@@H]: H18, O4, N12 clockwise seen from C2
C6=C7 Z: C5 and C8 on the same side

**C=C[C@@H](N/C=C\[S@](C)=O)c1ccc(C#N)cc1**

atom	x (Å)	y (Å)	z (Å)
C1	2.814	1.118	-0.806
C2	2.070	1.378	0.268
C3	0.579	1.201	0.371
N4	0.018	0.823	-0.914
C5	-1.324	0.570	-1.007
C6	-2.061	0.618	-2.135
S7	-1.428	1.185	-3.677
C8	-0.863	-0.401	-4.313
O9	-0.182	1.970	-3.408
C10	0.257	0.162	1.427
C11	-0.400	0.521	2.599
C12	-0.688	-0.431	3.571
C13	-0.316	-1.758	3.362
C14	-0.617	-2.749	4.355
N15	-0.863	-3.549	5.155
C16	0.346	-2.127	2.186
C17	0.630	-1.169	1.229
H18	2.388	0.748	-1.727
H19	3.881	1.278	-0.782
H20	2.540	1.745	1.173
H21	0.161	2.156	0.715
H22	0.368	1.346	-1.715
H23	-1.810	0.276	-0.084
H24	-3.115	0.388	-2.119
H25	-1.723	-1.057	-4.432
H26	-0.149	-0.820	-3.607
H27	-0.393	-0.212	-5.275
H28	-0.694	1.550	2.754
H29	-1.200	-0.155	4.480
H30	0.632	-3.158	2.037
H31	1.143	-1.442	0.318

Angles: C1–C2–C3 126°, C2–C3–N4 111°, C2–C3–C10 110°, N4–C3–C10 111°, C3–N4–C5 119°, N4–C5–C6 126°, C5–C6–S7 123°, C6–S7–C8 98°, C6–S7–O9 108°, C8–S7–O9 105°, C3–C10–C11 121°, C3–C10–C17 120°, C11–C10–C17 119°, C10–C11–C12 121°, C11–C12–C13 119°, C12–C13–C14 120°, C12–C13–C16 120°, C14–C13–C16 120°, C13–C14–N15 180°, C13–C16–C17 120°, C10–C17–C16 120°

C3 [C@@H]: H21, N4, C10 clockwise seen from C2
C5=C6 Z: N4 and S7 on the same side